Reaction energies (computed, gas phase, 298.15 K, from a machine-learned potential, ±0.03 eV)

reaction	heat of reaction (eV)
CC(C)(C)N1CCC(F)CC1Cl + hydrogen chloride, Cl ⇌ CC(C)(C)N1CCC(F)CC1 + chlorine, ClCl	1.578
CC(C)(C)N1CCC(F)C(Cl)C1 + hydrogen chloride, Cl ⇌ CC(C)(C)N1CCC(F)CC1 + chlorine, ClCl	1.307